Calculated proton affinities (gas phase, 298.15 K, from a machine-learned potential, ±0.6 kcal/mol):

**Oc1nc(Cc2ccccc2)co1**

ion formed: atom; proton affinity (kcal/mol)
Oc1[nH+]c(Cc2ccccc2)co1: N; 219.1
[OH2+]c1nc(Cc2ccccc2)co1: O; 160.6

**Oc1nc(F)co1**

Oc1[nH+]c(F)co1: N; 201.5
[OH2+]c1nc(F)co1: O; 149.9

**Sc1coc(Cc2ccccc2)n1**

Sc1coc(Cc2ccccc2)[nH+]1: N; 221.2
[SH2+]c1coc(Cc2ccccc2)n1: S; 187.4